# Calculated electron affinities of radicals (isolated molecules, 298.15 K, machine-learned potential, ±0.6 kcal/mol)

{"radical": "O=C([N]C1CCC2CCCCCC2CNC1)C1CNC1", "anion": "O=C([N-]C1CCC2CCCCCC2CNC1)C1CNC1", "electron_affinity_kcal_per_mol": 67.9}
{"radical": "O=C(NC1CCC2CCCCCC2C[N]C1)C1CNC1", "anion": "O=C(NC1CCC2CCCCCC2C[N-]C1)C1CNC1", "electron_affinity_kcal_per_mol": 31.2}
{"radical": "O=C(NC1CCC2CCCCCC2CNC1)[C]1CNC1", "anion": "O=C(NC1CCC2CCCCCC2CNC1)[C-]1CNC1", "electron_affinity_kcal_per_mol": 31.1}
{"radical": "O=C(NC1CCC2CCCCCC2CNC1)C1C[N]C1", "anion": "O=C(NC1CCC2CCCCCC2CNC1)C1C[N-]C1", "electron_affinity_kcal_per_mol": 18.5}
{"radical": "[CH2]C(=O)CC(C)(C)Cl", "anion": "[CH2-]C(=O)CC(C)(C)Cl", "electron_affinity_kcal_per_mol": 51.0}
{"radical": "CC(C)(C)OC(O)c1ccccc1[O]", "anion": "CC(C)(C)OC(O)c1ccccc1[O-]", "electron_affinity_kcal_per_mol": 64.8}
{"radical": "N#C[CH]Oc1cccc(C(=O)O)c1", "anion": "N#C[CH-]Oc1cccc(C(=O)O)c1", "electron_affinity_kcal_per_mol": 43.8}
{"radical": "N#CCOc1cccc(C([O])=O)c1", "anion": "N#CCOc1cccc(C(=O)[O-])c1", "electron_affinity_kcal_per_mol": 90.9}
{"radical": "[CH2]C(=O)OC1CN1CC(=O)O", "anion": "[CH2-]C(=O)OC1CN1CC(=O)O", "electron_affinity_kcal_per_mol": 64.5}
{"radical": "CC(=O)OC1CN1[CH]C(=O)O", "anion": "CC(=O)OC1CN1[CH-]C(=O)O", "electron_affinity_kcal_per_mol": 40.5}
{"radical": "CC(=O)OC1CN1CC([O])=O", "anion": "CC(=O)OC1CN1CC(=O)[O-]", "electron_affinity_kcal_per_mol": 83.7}
{"radical": "[CH2]C(=O)Nc1oc(C)cc1C=O", "anion": "[CH2-]C(=O)Nc1oc(C)cc1C=O", "electron_affinity_kcal_per_mol": 52.4}
{"radical": "CC(=O)[N]c1oc(C)cc1C=O", "anion": "CC(=O)[N-]c1oc(C)cc1C=O", "electron_affinity_kcal_per_mol": 64.2}
{"radical": "[S]C1CC(Oc2ccon2)C1", "anion": "[S-]C1CC(Oc2ccon2)C1", "electron_affinity_kcal_per_mol": 54.7}